## Calculated bond dissociation enthalpy by substituent (gas phase, 298.15 K, ±0.5 kcal/mol)

{"substituent": "methylthio", "molecule": "CSc1ccc(C)cc1", "product": "CSc1[c]cc(C)cc1 + [H]", "bond_dissociation_enthalpy_kcal_per_mol": 111.3}
{"substituent": "ethyl", "molecule": "CCc1ccc(C)cc1", "product": "CCc1[c]cc(C)cc1 + [H]", "bond_dissociation_enthalpy_kcal_per_mol": 112.3}
{"substituent": "methyl", "molecule": "Cc1ccc(C)cc1", "product": "Cc1[c]cc(C)cc1 + [H]", "bond_dissociation_enthalpy_kcal_per_mol": 112.3}
{"substituent": "H", "molecule": "Cc1ccccc1", "product": "Cc1c[c]ccc1 + [H]", "bond_dissociation_enthalpy_kcal_per_mol": 112.4}
{"substituent": "mercapto", "molecule": "Cc1ccc(S)cc1", "product": "Cc1c[c]c(S)cc1 + [H]", "bond_dissociation_enthalpy_kcal_per_mol": 112.6}
{"substituent": "vinyl", "molecule": "C=Cc1ccc(C)cc1", "product": "C=Cc1[c]cc(C)cc1 + [H]", "bond_dissociation_enthalpy_kcal_per_mol": 112.7}
{"substituent": "chloromethyl", "molecule": "Cc1ccc(CCl)cc1", "product": "Cc1c[c]c(CCl)cc1 + [H]", "bond_dissociation_enthalpy_kcal_per_mol": 113.0}
{"substituent": "amino", "molecule": "Cc1ccc(N)cc1", "product": "Cc1c[c]c(N)cc1 + [H]", "bond_dissociation_enthalpy_kcal_per_mol": 113.0}
{"substituent": "propynyl", "molecule": "CC#Cc1ccc(C)cc1", "product": "CC#Cc1[c]cc(C)cc1 + [H]", "bond_dissociation_enthalpy_kcal_per_mol": 113.6}
{"substituent": "2-furyl", "molecule": "Cc1ccc(-c2ccco2)cc1", "product": "Cc1c[c]c(-c2ccco2)cc1 + [H]", "bond_dissociation_enthalpy_kcal_per_mol": 113.6}
{"substituent": "acetoxy", "molecule": "CC(=O)Oc1ccc(C)cc1", "product": "CC(=O)Oc1[c]cc(C)cc1 + [H]", "bond_dissociation_enthalpy_kcal_per_mol": 113.6}
{"substituent": "ethynyl", "molecule": "C#Cc1ccc(C)cc1", "product": "C#Cc1[c]cc(C)cc1 + [H]", "bond_dissociation_enthalpy_kcal_per_mol": 113.8}
{"substituent": "chloro", "molecule": "Cc1ccc(Cl)cc1", "product": "Cc1c[c]c(Cl)cc1 + [H]", "bond_dissociation_enthalpy_kcal_per_mol": 114.3}
{"substituent": "formyl", "molecule": "Cc1ccc(C=O)cc1", "product": "Cc1c[c]c(C=O)cc1 + [H]", "bond_dissociation_enthalpy_kcal_per_mol": 114.7}
{"substituent": "carbamoyl", "molecule": "Cc1ccc(C(N)=O)cc1", "product": "Cc1c[c]c(C(N)=O)cc1 + [H]", "bond_dissociation_enthalpy_kcal_per_mol": 114.8}
{"substituent": "nitro", "molecule": "Cc1ccc([N+](=O)[O-])cc1", "product": "Cc1c[c]c([N+](=O)[O-])cc1 + [H]", "bond_dissociation_enthalpy_kcal_per_mol": 115.4}

{"substituent": "4-aminophenyl", "molecule": "Nc1ccc(Cc2ccccc2)cc1", "product": "Nc1ccc(Cc2c[c]ccc2)cc1 + [H]", "bond_dissociation_enthalpy_kcal_per_mol": 112.3}
{"substituent": "trimethylsilyl", "molecule": "C[Si](C)(C)Cc1ccccc1", "product": "C[Si](C)(C)Cc1c[c]ccc1 + [H]", "bond_dissociation_enthalpy_kcal_per_mol": 112.4}
{"substituent": "dimethylamino", "molecule": "CN(C)Cc1ccccc1", "product": "CN(C)Cc1c[c]ccc1 + [H]", "bond_dissociation_enthalpy_kcal_per_mol": 112.4}
{"substituent": "2-thienyl", "molecule": "c1ccc(Cc2cccs2)cc1", "product": "[c]1cccc(Cc2cccs2)c1 + [H]", "bond_dissociation_enthalpy_kcal_per_mol": 112.4}
{"substituent": "tert-butyl", "molecule": "CC(C)(C)Cc1ccccc1", "product": "CC(C)(C)Cc1c[c]ccc1 + [H]", "bond_dissociation_enthalpy_kcal_per_mol": 112.4}
{"substituent": "ethyl", "molecule": "CCCc1ccccc1", "product": "CCCc1c[c]ccc1 + [H]", "bond_dissociation_enthalpy_kcal_per_mol": 112.4}
{"substituent": "dimethylphosphino", "molecule": "CP(C)Cc1ccccc1", "product": "CP(C)Cc1c[c]ccc1 + [H]", "bond_dissociation_enthalpy_kcal_per_mol": 112.5}
{"substituent": "allyl", "molecule": "C=CCCc1ccccc1", "product": "C=CCCc1c[c]ccc1 + [H]", "bond_dissociation_enthalpy_kcal_per_mol": 112.5}
{"substituent": "silyl", "molecule": "[SiH3]Cc1ccccc1", "product": "[SiH3]Cc1c[c]ccc1 + [H]", "bond_dissociation_enthalpy_kcal_per_mol": 112.5}
{"substituent": "carboxymethyl", "molecule": "O=C(O)CCc1ccccc1", "product": "O=C(O)CCc1c[c]ccc1 + [H]", "bond_dissociation_enthalpy_kcal_per_mol": 112.5}
{"substituent": "acetamido", "molecule": "CC(=O)NCc1ccccc1", "product": "CC(=O)NCc1c[c]ccc1 + [H]", "bond_dissociation_enthalpy_kcal_per_mol": 112.5}
{"substituent": "4-fluorophenyl", "molecule": "Fc1ccc(Cc2ccccc2)cc1", "product": "Fc1ccc(Cc2c[c]ccc2)cc1 + [H]", "bond_dissociation_enthalpy_kcal_per_mol": 112.6}
{"substituent": "methylthio", "molecule": "CSCc1ccccc1", "product": "CSCc1c[c]ccc1 + [H]", "bond_dissociation_enthalpy_kcal_per_mol": 112.6}
{"substituent": "2-furyl", "molecule": "c1ccc(Cc2ccco2)cc1", "product": "[c]1cccc(Cc2ccco2)c1 + [H]", "bond_dissociation_enthalpy_kcal_per_mol": 112.6}
{"substituent": "fluoromethyl", "molecule": "FCCc1ccccc1", "product": "FCCc1c[c]ccc1 + [H]", "bond_dissociation_enthalpy_kcal_per_mol": 112.7}
{"substituent": "acetoxy", "molecule": "CC(=O)OCc1ccccc1", "product": "CC(=O)OCc1c[c]ccc1 + [H]", "bond_dissociation_enthalpy_kcal_per_mol": 112.7}
{"substituent": "4-nitrophenyl", "molecule": "O=[N+]([O-])c1ccc(Cc2ccccc2)cc1", "product": "O=[N+]([O-])c1ccc(Cc2c[c]ccc2)cc1 + [H]", "bond_dissociation_enthalpy_kcal_per_mol": 112.7}
{"substituent": "formyl", "molecule": "O=CCc1ccccc1", "product": "O=CCc1c[c]ccc1 + [H]", "bond_dissociation_enthalpy_kcal_per_mol": 112.7}
{"substituent": "difluoromethyl", "molecule": "FC(F)Cc1ccccc1", "product": "FC(F)Cc1c[c]ccc1 + [H]", "bond_dissociation_enthalpy_kcal_per_mol": 112.8}
{"substituent": "trifluoromethoxy", "molecule": "FC(F)(F)OCc1ccccc1", "product": "FC(F)(F)OCc1c[c]ccc1 + [H]", "bond_dissociation_enthalpy_kcal_per_mol": 113.0}

{"substituent": "tert-butyl", "molecule": "CC(C)(C)c1cc2ccc([N+](=O)[O-])cc2o1", "product": "CC(C)(C)c1cc2[c]cc([N+](=O)[O-])cc2o1 + [H]", "bond_dissociation_enthalpy_kcal_per_mol": 114.1}
{"substituent": "isopropyl", "molecule": "CC(C)c1cc2ccc([N+](=O)[O-])cc2o1", "product": "CC(C)c1cc2[c]cc([N+](=O)[O-])cc2o1 + [H]", "bond_dissociation_enthalpy_kcal_per_mol": 114.1}
{"substituent": "ethyl", "molecule": "CCc1cc2ccc([N+](=O)[O-])cc2o1", "product": "CCc1cc2[c]cc([N+](=O)[O-])cc2o1 + [H]", "bond_dissociation_enthalpy_kcal_per_mol": 114.1}
{"substituent": "methyl", "molecule": "Cc1cc2ccc([N+](=O)[O-])cc2o1", "product": "Cc1cc2[c]cc([N+](=O)[O-])cc2o1 + [H]", "bond_dissociation_enthalpy_kcal_per_mol": 114.1}
{"substituent": "aminomethyl", "molecule": "NCc1cc2ccc([N+](=O)[O-])cc2o1", "product": "NCc1cc2[c]cc([N+](=O)[O-])cc2o1 + [H]", "bond_dissociation_enthalpy_kcal_per_mol": 114.2}
{"substituent": "amino", "molecule": "Nc1cc2ccc([N+](=O)[O-])cc2o1", "product": "Nc1cc2[c]cc([N+](=O)[O-])cc2o1 + [H]", "bond_dissociation_enthalpy_kcal_per_mol": 114.2}
{"substituent": "phenyl", "molecule": "O=[N+]([O-])c1ccc2cc(-c3ccccc3)oc2c1", "product": "O=[N+]([O-])c1c[c]c2cc(-c3ccccc3)oc2c1 + [H]", "bond_dissociation_enthalpy_kcal_per_mol": 114.2}
{"substituent": "H", "molecule": "O=[N+]([O-])c1ccc2ccoc2c1", "product": "O=[N+]([O-])c1c[c]c2ccoc2c1 + [H]", "bond_dissociation_enthalpy_kcal_per_mol": 114.2}
{"substituent": "hydroxymethyl", "molecule": "O=[N+]([O-])c1ccc2cc(CO)oc2c1", "product": "O=[N+]([O-])c1c[c]c2cc(CO)oc2c1 + [H]", "bond_dissociation_enthalpy_kcal_per_mol": 114.3}
{"substituent": "ethynyl", "molecule": "C#Cc1cc2ccc([N+](=O)[O-])cc2o1", "product": "C#Cc1cc2[c]cc([N+](=O)[O-])cc2o1 + [H]", "bond_dissociation_enthalpy_kcal_per_mol": 114.4}
{"substituent": "hydroxy", "molecule": "O=[N+]([O-])c1ccc2cc(O)oc2c1", "product": "O=[N+]([O-])c1c[c]c2cc(O)oc2c1 + [H]", "bond_dissociation_enthalpy_kcal_per_mol": 114.4}
{"substituent": "acetoxy", "molecule": "CC(=O)Oc1cc2ccc([N+](=O)[O-])cc2o1", "product": "CC(=O)Oc1cc2[c]cc([N+](=O)[O-])cc2o1 + [H]", "bond_dissociation_enthalpy_kcal_per_mol": 114.4}
{"substituent": "chloro", "molecule": "O=[N+]([O-])c1ccc2cc(Cl)oc2c1", "product": "O=[N+]([O-])c1c[c]c2cc(Cl)oc2c1 + [H]", "bond_dissociation_enthalpy_kcal_per_mol": 114.5}
{"substituent": "methoxycarbonyl", "molecule": "COC(=O)c1cc2ccc([N+](=O)[O-])cc2o1", "product": "COC(=O)c1cc2[c]cc([N+](=O)[O-])cc2o1 + [H]", "bond_dissociation_enthalpy_kcal_per_mol": 114.5}
{"substituent": "bromo", "molecule": "O=[N+]([O-])c1ccc2cc(Br)oc2c1", "product": "O=[N+]([O-])c1c[c]c2cc(Br)oc2c1 + [H]", "bond_dissociation_enthalpy_kcal_per_mol": 114.5}
{"substituent": "fluoro", "molecule": "O=[N+]([O-])c1ccc2cc(F)oc2c1", "product": "O=[N+]([O-])c1c[c]c2cc(F)oc2c1 + [H]", "bond_dissociation_enthalpy_kcal_per_mol": 114.5}
{"substituent": "carbamoyl", "molecule": "NC(=O)c1cc2ccc([N+](=O)[O-])cc2o1", "product": "NC(=O)c1cc2[c]cc([N+](=O)[O-])cc2o1 + [H]", "bond_dissociation_enthalpy_kcal_per_mol": 114.6}
{"substituent": "carboxy", "molecule": "O=C(O)c1cc2ccc([N+](=O)[O-])cc2o1", "product": "O=C(O)c1cc2[c]cc([N+](=O)[O-])cc2o1 + [H]", "bond_dissociation_enthalpy_kcal_per_mol": 114.6}
{"substituent": "formyl", "molecule": "O=Cc1cc2ccc([N+](=O)[O-])cc2o1", "product": "O=Cc1cc2[c]cc([N+](=O)[O-])cc2o1 + [H]", "bond_dissociation_enthalpy_kcal_per_mol": 114.6}
{"substituent": "trifluoromethyl", "molecule": "O=[N+]([O-])c1ccc2cc(C(F)(F)F)oc2c1", "product": "O=[N+]([O-])c1c[c]c2cc(C(F)(F)F)oc2c1 + [H]", "bond_dissociation_enthalpy_kcal_per_mol": 114.6}